## Computed enthalpies of isomers (isolated molecules, 298.15 K, ±0.2 kcal/mol)

### C4H4BrF2NO2

| isomer | enthalpy above the lowest of these (kcal/mol) |
| --- | --- |
| O=C(CC(F)F)O/N=C\Br | 0.0 |
| O=C(CC(F)F)O/N=C/Br | 2.6 |

### C4H8N2O2S

| isomer | enthalpy above the lowest of these (kcal/mol) |
| --- | --- |
| CS/C(CC(N)=O)=N/O | 0.0 |
| CS/C(CC(N)=O)=N\O | 3.4 |